Calculated conformers (isolated molecules, atoms numbered as in the SMILES, hydrogens last, machine-learned potential, ±0.004 eV):

CC[C@@]12S[C@@H](Br)CC[C@H]1CCCC[C@]2(C(C)=O)S(N)(=O)=O:

conformer: shape | ΔE (eV)
1: C1-C2-C3-S4 -65°; C13-C14-C15-C16 2°; C13-C14-S18-N19 169°; C14-S18-N19-H44 52° | 0.000
2: C1-C2-C3-S4 -61°; C13-C14-C15-C16 2°; C13-C14-S18-N19 161°; C14-S18-N19-H44 54° | 0.041
3: C1-C2-C3-S4 -63°; C13-C14-C15-C16 -164°; C13-C14-S18-N19 171°; C14-S18-N19-H44 -81° | 0.098
4: C1-C2-C3-S4 147°; C13-C14-C15-C16 -20°; C13-C14-S18-N19 156°; C14-S18-N19-H44 65°; C2 on C3 axial; C14 on C3 equatorial; Br6 on C5 axial; C10 on C9 equatorial | 0.114
5: C1-C2-C3-S4 30°; C13-C14-C15-C16 -153°; C13-C14-S18-N19 161°; C14-S18-N19-H44 101°; C2 on C3 axial; C14 on C3 equatorial; Br6 on C5 axial; C10 on C9 equatorial | 0.156

CC[C@@]12S[C@H](Br)CC[C@@H]1CCCC[C@@]2(C(C)=O)S(N)(=O)=O:

1: C1-C2-C3-S4 -157°; C13-C14-C15-C16 -16°; C13-C14-S18-N19 -164°; C14-S18-N19-H44 53°; C2 on C3 axial; C14 on C3 equatorial; Br6 on C5 equatorial; C10 on C9 axial; hydrogen bond N19-H···O17 2.08 Å | 0.000
2: C1-C2-C3-S4 -156°; C13-C14-C15-C16 -21°; C13-C14-S18-N19 -169°; C14-S18-N19-H44 78°; C2 on C3 axial; C14 on C3 equatorial; Br6 on C5 equatorial; C10 on C9 axial | 0.082
3: C1-C2-C3-S4 -26°; C13-C14-C15-C16 -21°; C13-C14-S18-N19 -165°; C14-S18-N19-H44 -78°; C2 on C3 axial; C14 on C3 equatorial; Br6 on C5 equatorial; C10 on C9 axial; hydrogen bond N19-H···O17 2.11 Å | 0.109
4: C1-C2-C3-S4 64°; C13-C14-C15-C16 -61°; C13-C14-S18-N19 -49°; C14-S18-N19-H44 142°; C2 on C3 axial; C14 on C3 equatorial; Br6 on C5 equatorial; C10 on C9 axial | 0.122
5: C1-C2-C3-S4 -26°; C13-C14-C15-C16 -47°; C13-C14-S18-N19 -56°; C14-S18-N19-H44 -95°; C2 on C3 axial; C14 on C3 equatorial; Br6 on C5 equatorial; C10 on C9 axial | 0.308

CC[C@@]12SCSC[C@@H]1CCC[C@@]2(N)C(=O)N[C@H]1CCNC1:

1: C1-C2-C3-S4 66°; C11-C12-N13-H38 -156°; C11-C12-C14-O15 80°; C12-C14-N16-C17 176°; C14-N16-C17-C18 135°; C2 on C3 axial; C12 on C3 equatorial; C9 on C8 axial; C2 on C3 equatorial; S4 on C3 axial; C7 on C8 equatorial; N13 on C12 equatorial; C14 on C12 axial; hydrogen bond N16-H···N13 2.05 Å | 0.000
2: C1-C2-C3-S4 -34°; C11-C12-N13-H38 -160°; C11-C12-C14-O15 80°; C12-C14-N16-C17 173°; C14-N16-C17-C18 177°; C2 on C3 axial; C12 on C3 equatorial; C9 on C8 axial; C2 on C3 equatorial; S4 on C3 axial; C7 on C8 equatorial; N13 on C12 equatorial; C14 on C12 axial | 0.121
3: C1-C2-C3-S4 -71°; C11-C12-N13-H38 -162°; C11-C12-C14-O15 24°; C12-C14-N16-C17 -170°; C14-N16-C17-C18 164° | 0.244
4: C1-C2-C3-S4 -161°; C11-C12-N13-H38 161°; C11-C12-C14-O15 -148°; C12-C14-N16-C17 -174°; C14-N16-C17-C18 156°; C2 on C3 axial; C12 on C3 equatorial; C9 on C8 axial; C2 on C3 equatorial; S4 on C3 axial; C7 on C8 equatorial; N13 on C12 equatorial; C14 on C12 axial | 0.333
5: C1-C2-C3-S4 -71°; C11-C12-N13-H38 169°; C11-C12-C14-O15 6°; C12-C14-N16-C17 180°; C14-N16-C17-C18 167° | 0.367

CC[C@@]12SCSC[C@@H]1CCC[C@]2(N)C(=O)N[C@@H]1CCNC1:

1: C1-C2-C3-S4 -162°; C11-C12-N13-H38 -152°; C11-C12-C14-O15 151°; C12-C14-N16-C17 -174°; C14-N16-C17-C18 51°; C2 on C3 axial; C12 on C3 equatorial; C9 on C8 axial; C2 on C3 equatorial; S4 on C3 axial; C7 on C8 equatorial; N13 on C12 axial; C14 on C12 equatorial; hydrogen bond N13-H···O15 2.18 Å | 0.000
2: C1-C2-C3-S4 31°; C11-C12-N13-H38 59°; C11-C12-C14-O15 -32°; C12-C14-N16-C17 -172°; C14-N16-C17-C18 54°; C2 on C3 equatorial; C12 on C3 axial; C9 on C8 equatorial; C2 on C3 axial; S4 on C3 equatorial; C7 on C8 axial; N13 on C12 equatorial; C14 on C12 axial | 0.174
3: C1-C2-C3-S4 -70°; C11-C12-N13-H38 62°; C11-C12-C14-O15 3°; C12-C14-N16-C17 -179°; C14-N16-C17-C18 -163° | 0.209
4: C1-C2-C3-S4 60°; C11-C12-N13-H38 -143°; C11-C12-C14-O15 121°; C12-C14-N16-C17 -176°; C14-N16-C17-C18 55° | 0.254
5: C1-C2-C3-S4 26°; C11-C12-N13-H38 -53°; C11-C12-C14-O15 -41°; C12-C14-N16-C17 173°; C14-N16-C17-C18 -146° | 0.268